Computed geometry (gas phase, Å, at the energy minimum)

**Nc1nc(/C=C(/C(F)F)[C@@H](O)[C@@H]2CCC[C@@H]3SCN[C@H]23)cs1, C14H19F2N3OS2**

41
Nc1nc(/C=C(/C(F)F)[C@@H](O)[C@@H]2CCC[C@@H]3SCN[C@H]23)cs1 C14H19F2N3OS2
N -2.269 1.564 -3.925
C -2.621 0.645 -2.972
N -1.762 -0.090 -2.330
C -2.405 -0.985 -1.490
C -1.697 -1.944 -0.653
C -0.391 -2.037 -0.360
C 0.067 -3.174 0.511
F -0.969 -3.899 1.010
F 0.822 -4.034 -0.234
C 0.747 -1.127 -0.792
O 0.864 -1.018 -2.195
C 0.674 0.263 -0.131
C 1.884 1.112 -0.512
C 1.775 2.510 0.084
C 1.692 2.430 1.604
C 0.506 1.581 2.056
S 0.585 1.199 3.833
C 1.155 -0.538 3.484
N 1.456 -0.644 2.076
C 0.476 0.195 1.382
C -3.767 -0.907 -1.513
S -4.285 0.312 -2.611
H -1.300 1.833 -3.894
H -2.905 2.327 -4.071
H -2.347 -2.688 -0.210
H 0.680 -2.832 1.344
H 1.675 -1.601 -0.466
H 0.028 -0.632 -2.504
H -0.216 0.759 -0.532
H 2.803 0.632 -0.155
H 1.961 1.148 -1.597
H 2.631 3.119 -0.210
H 0.882 3.004 -0.311
H 2.614 1.990 1.993
H 1.616 3.420 2.055
H -0.430 2.105 1.860
H 2.022 -0.771 4.094
H 0.337 -1.209 3.738
H 2.386 -0.278 1.906
H -0.501 -0.250 1.588
H -4.473 -1.491 -0.949

Rotational constants (GHz): 0.296, 0.170, 0.140

**Nc1nc(C=O)c(F)cc1OC/N=N/c1ccccc1, C13H11FN4O2**

31
Nc1nc(C=O)c(F)cc1OC/N=N/c1ccccc1 C13H11FN4O2
N 3.215 2.695 0.966
C 2.884 1.754 0.020
N 3.840 1.036 -0.526
C 3.533 0.060 -1.408
C 4.705 -0.669 -1.946
O 4.667 -1.571 -2.748
C 2.220 -0.194 -1.750
F 1.895 -1.156 -2.612
C 1.183 0.558 -1.200
C 1.518 1.551 -0.307
O 0.653 2.406 0.302
C -0.712 2.263 -0.003
N -1.254 1.090 0.683
N -2.018 0.448 -0.063
C -2.625 -0.692 0.542
C -2.511 -1.005 1.898
C -3.136 -2.145 2.379
C -3.866 -2.966 1.518
C -3.977 -2.645 0.171
C -3.358 -1.500 -0.319
H 2.545 3.429 1.112
H 4.178 2.981 0.943
H 5.655 -0.293 -1.529
H 0.165 0.335 -1.480
H -1.199 3.141 0.415
H -0.885 2.203 -1.080
H -1.941 -0.359 2.547
H -3.058 -2.398 3.426
H -4.349 -3.853 1.903
H -4.542 -3.281 -0.495
H -3.428 -1.222 -1.361

Rotational constants (GHz): 0.541, 0.173, 0.145

**Nc1nc(CCN2CC[C@@H]3CCC[C@@H]32)ncc1C(F)(F)F, C14H19F3N4**

40
Nc1nc(CCN2CC[C@@H]3CCC[C@@H]32)ncc1C(F)(F)F C14H19F3N4
N 1.524 -2.682 -2.157
C 1.451 -1.332 -2.078
N 0.247 -0.788 -2.253
C 0.142 0.537 -2.137
C -1.242 1.102 -2.245
C -2.082 0.601 -1.072
N -1.384 0.788 0.181
C -1.236 2.172 0.606
C -0.689 2.009 2.015
C -1.454 0.794 2.566
C -0.574 -0.242 3.283
C -0.183 -1.229 2.182
C -1.480 -1.366 1.385
C -1.994 0.071 1.301
N 1.138 1.395 -1.905
C 2.342 0.841 -1.735
C 2.566 -0.518 -1.792
C 3.918 -1.096 -1.551
F 3.952 -1.858 -0.447
F 4.307 -1.898 -2.564
F 4.853 -0.158 -1.415
H 0.703 -3.145 -2.503
H 2.409 -3.135 -2.282
H -1.174 2.187 -2.250
H -1.702 0.776 -3.179
H -2.256 -0.468 -1.202
H -3.063 1.104 -1.073
H -2.207 2.696 0.619
H -0.560 2.710 -0.057
H -0.817 2.900 2.627
H 0.377 1.784 1.957
H -2.274 1.125 3.202
H 0.281 0.217 3.781
H -1.156 -0.767 4.044
H 0.190 -2.177 2.567
H 0.588 -0.796 1.542
H -1.341 -1.808 0.399
H -2.192 -1.982 1.940
H -3.091 0.120 1.242
H 3.164 1.517 -1.542

Rotational constants (GHz): 0.507, 0.199, 0.181

**Nc1nc(CN[C@@H]2CCCN2)cc(OC[C@@]23CCOC[C@@H]2C3)n1, C16H25N5O2**

48
Nc1nc(CN[C@@H]2CCCN2)cc(OC[C@@]23CCOC[C@@H]2C3)n1 C16H25N5O2
N -2.876 2.575 -0.442
C -1.721 2.267 0.209
N -1.842 1.702 1.413
C -0.693 1.501 2.078
C -0.786 0.782 3.405
N -0.299 -0.593 3.401
C -1.067 -1.532 2.614
C -0.554 -2.973 2.813
C -0.441 -3.575 1.405
C -1.290 -2.637 0.557
N -0.991 -1.339 1.157
C 0.534 1.857 1.556
C 0.529 2.346 0.249
O 1.719 2.584 -0.319
C 1.788 2.593 -1.757
C 1.647 1.208 -2.324
C 2.534 0.138 -1.700
C 1.733 -1.099 -1.334
O 0.935 -1.526 -2.432
C -0.150 -0.639 -2.622
C 0.293 0.783 -2.840
C 1.386 1.114 -3.808
N -0.582 2.572 -0.429
H -3.724 2.180 -0.084
H -2.816 2.796 -1.417
H -1.830 0.776 3.717
H -0.212 1.336 4.148
H 0.665 -0.620 3.086
H -2.103 -1.447 2.966
H 0.403 -2.952 3.332
H -1.246 -3.533 3.439
H 0.590 -3.536 1.055
H -0.778 -4.608 1.354
H -2.351 -2.909 0.642
H -1.015 -2.650 -0.497
H -1.634 -0.617 0.856
H 1.463 1.691 2.079
H 1.033 3.263 -2.166
H 2.780 2.995 -1.958
H 3.334 -0.135 -2.390
H 2.998 0.535 -0.796
H 1.085 -0.901 -0.471
H 2.390 -1.933 -1.092
H -0.705 -1.016 -3.482
H -0.805 -0.672 -1.741
H -0.493 1.518 -2.733
H 1.868 0.295 -4.323
H 1.298 2.033 -4.371

Rotational constants (GHz): 0.345, 0.231, 0.178